**Conformers (computed, isolated molecules, atoms numbered as in the SMILES, hydrogens last, ±0.1 kcal/mol)**

CN[C@@H]1[C@@H](Oc2ccnnc2)C[C@@H]1P(C)C:

conformer	shape	ΔE (kcal/mol)
1	C1-N2-C3-C4 -166°; C3-C4-O5-C6 -82°; C4-O5-C6-C7 13°; C12-C13-P14-C15 173°	0.00
2	C1-N2-C3-C4 -164°; C3-C4-O5-C6 179°; C4-O5-C6-C7 0°; C12-C13-P14-C15 -179°	0.83
3	C1-N2-C3-C4 -177°; C3-C4-O5-C6 178°; C4-O5-C6-C7 0°; C12-C13-P14-C15 -37°	1.10
4	C1-N2-C3-C4 -177°; C3-C4-O5-C6 177°; C4-O5-C6-C7 -179°; C12-C13-P14-C15 -37°	1.54
5	C1-N2-C3-C4 -177°; C3-C4-O5-C6 -179°; C4-O5-C6-C7 177°; C12-C13-P14-C15 -36°	1.54

CN[C@H]1[C@@H](Oc2ccnnc2)C[C@@H]1P(C)C:

conformer	shape	ΔE (kcal/mol)
1	C1-N2-C3-C4 70°; C3-C4-O5-C6 174°; C4-O5-C6-C7 -1°; C12-C13-P14-C15 -170°	0.00
2	C1-N2-C3-C4 69°; C3-C4-O5-C6 173°; C4-O5-C6-C7 -180°; C12-C13-P14-C15 -168°	0.51
3	C1-N2-C3-C4 71°; C3-C4-O5-C6 172°; C4-O5-C6-C7 -179°; C12-C13-P14-C15 57°	1.23
4	C1-N2-C3-C4 89°; C3-C4-O5-C6 178°; C4-O5-C6-C7 2°; C12-C13-P14-C15 -179°	1.29
5	C1-N2-C3-C4 180°; C3-C4-O5-C6 -76°; C4-O5-C6-C7 2°; C12-C13-P14-C15 61°	1.30

CN[C@@H]1[C@H](Oc2ncn[nH]2)CCN[C@@]1(F)C(F)(F)F:

conformer	shape	ΔE (kcal/mol)
1	C1-N2-C3-C4 -57°; C3-C4-O5-C6 156°; C4-O5-C6-N7 -3°; N13-C14-C16-F17 -161°; N2 on C3 equatorial; O5 on C4 axial; F15 on C14 axial; C16 on C14 equatorial	0.00
2	C1-N2-C3-C4 73°; C3-C4-O5-C6 157°; C4-O5-C6-N7 1°; N13-C14-C16-F17 -46°; N2 on C3 equatorial; O5 on C4 axial; F15 on C14 axial; C16 on C14 equatorial	3.27
3	C1-N2-C3-C4 -140°; C3-C4-O5-C6 72°; C4-O5-C6-N7 5°; N13-C14-C16-F17 -173°; N2 on C3 axial; O5 on C4 equatorial; F15 on C14 equatorial; C16 on C14 axial	3.98

CN[C@@H]1[C@H](Oc2ncn[nH]2)CCN[C@]1(F)C(F)(F)F:

conformer	shape	ΔE (kcal/mol)
1	C1-N2-C3-C4 -135°; C3-C4-O5-C6 76°; C4-O5-C6-N7 0°; N13-C14-C16-F17 67°; N2 on C3 axial; O5 on C4 equatorial; F15 on C14 axial; C16 on C14 equatorial	0.00
2	C1-N2-C3-C4 -137°; C3-C4-O5-C6 159°; C4-O5-C6-N7 -2°; N13-C14-C16-F17 67°; N2 on C3 axial; O5 on C4 equatorial; F15 on C14 axial; C16 on C14 equatorial	0.16
3	C1-N2-C3-C4 -161°; C3-C4-O5-C6 157°; C4-O5-C6-N7 0°; N13-C14-C16-F17 171°; N2 on C3 equatorial; O5 on C4 axial; F15 on C14 equatorial; C16 on C14 axial	0.93
4	C1-N2-C3-C4 -153°; C3-C4-O5-C6 92°; C4-O5-C6-N7 4°; N13-C14-C16-F17 45°; N2 on C3 equatorial; O5 on C4 axial; F15 on C14 equatorial; C16 on C14 axial; hydrogen bond N2-H···N7 2.23 Å	1.50